# Conformers (calculated, isolated molecules, atoms numbered as in the SMILES, hydrogens last, from a machine-learned potential, ±0.4 kJ/mol)

## NC[C@@H]1C[C@@H](Br)[C@@H]2C[C@H](O[C@H]3C[C@@H](F)C3)[C@H]12

conformer	shape	energy above the lowest (kJ/mol)
1	H17-N1-C2-C3 176°; N1-C2-C3-C4 -178°; C8-C9-O10-C11 166°; C9-O10-C11-C12 179°	0.00
2	H17-N1-C2-C3 -81°; N1-C2-C3-C4 174°; C8-C9-O10-C11 74°; C9-O10-C11-C12 177°	1.99
3	H17-N1-C2-C3 64°; N1-C2-C3-C4 -69°; C8-C9-O10-C11 76°; C9-O10-C11-C12 74°	6.69
4	H17-N1-C2-C3 49°; N1-C2-C3-C4 44°; C8-C9-O10-C11 170°; C9-O10-C11-C12 175°; hydrogen bond N1-H···O10 2.05 Å	7.20

## COC(=O)Oc1ncnn1[C@@](C)(CC#N)C[Si](C)(C)C

conformer	shape	energy above the lowest (kJ/mol)
1	C1-O2-C3-O4 -1°; O2-C3-O5-C6 -174°; C3-O5-C6-N7 75°; N9-N10-C11-C12 -3°; N10-C11-C13-C14 -178°	0.00
2	C1-O2-C3-O4 1°; O2-C3-O5-C6 175°; C3-O5-C6-N7 -87°; N9-N10-C11-C12 175°; N10-C11-C13-C14 179°	0.95
3	C1-O2-C3-O4 -1°; O2-C3-O5-C6 -172°; C3-O5-C6-N7 75°; N9-N10-C11-C12 -1°; N10-C11-C13-C14 -58°	3.06
4	C1-O2-C3-O4 3°; O2-C3-O5-C6 13°; C3-O5-C6-N7 70°; N9-N10-C11-C12 -122°; N10-C11-C13-C14 177°	7.20
5	C1-O2-C3-O4 -1°; O2-C3-O5-C6 -174°; C3-O5-C6-N7 78°; N9-N10-C11-C12 -134°; N10-C11-C13-C14 -67°	7.54

## C=C[C@@H](S/C=C/C(C)C)C(=O)OC

conformer	shape	energy above the lowest (kJ/mol)
1	C1-C2-C3-S4 110°; C2-C3-S4-C5 56°; C3-S4-C5-C6 -134°; C5-C6-C7-C8 -125°; C2-C3-C10-O11 -39°	0.00
2	C1-C2-C3-S4 107°; C2-C3-S4-C5 67°; C3-S4-C5-C6 131°; C5-C6-C7-C8 119°; C2-C3-C10-O11 -32°	2.02
3	C1-C2-C3-S4 109°; C2-C3-S4-C5 66°; C3-S4-C5-C6 131°; C5-C6-C7-C8 -1°; C2-C3-C10-O11 -34°	2.69
4	C1-C2-C3-S4 18°; C2-C3-S4-C5 67°; C3-S4-C5-C6 138°; C5-C6-C7-C8 120°; C2-C3-C10-O11 -30°	3.25

## C=C[C@@H](S/C=C\C(C)C)C(=O)OC

conformer	shape	energy above the lowest (kJ/mol)
1	C1-C2-C3-S4 115°; C2-C3-S4-C5 -178°; C3-S4-C5-C6 -171°; C5-C6-C7-C8 -112°; C2-C3-C10-O11 142°	0.00
2	C1-C2-C3-S4 107°; C2-C3-S4-C5 179°; C3-S4-C5-C6 -146°; C5-C6-C7-C8 -98°; C2-C3-C10-O11 -38°	0.06
3	C1-C2-C3-S4 14°; C2-C3-S4-C5 65°; C3-S4-C5-C6 174°; C5-C6-C7-C8 -118°; C2-C3-C10-O11 -31°	0.66
4	C1-C2-C3-S4 119°; C2-C3-S4-C5 -71°; C3-S4-C5-C6 177°; C5-C6-C7-C8 -117°; C2-C3-C10-O11 118°	2.62
5	C1-C2-C3-S4 -123°; C2-C3-S4-C5 52°; C3-S4-C5-C6 -174°; C5-C6-C7-C8 -116°; C2-C3-C10-O11 114°	3.92

## CC(=O)CCC(=O)CC(N)=O

conformer	shape	energy above the lowest (kJ/mol)
1	C1-C2-C4-C5 -167°; C2-C4-C5-C6 63°; C4-C5-C6-O7 12°; C5-C6-C8-C9 79°; C6-C8-C9-N10 3°; hydrogen bond N10-H···O3 1.97 Å	0.00
2	C1-C2-C4-C5 -174°; C2-C4-C5-C6 64°; C4-C5-C6-O7 25°; C5-C6-C8-C9 -154°; C6-C8-C9-N10 -34°; hydrogen bond N10-H···O7 1.99 Å	1.48
3	C1-C2-C4-C5 167°; C2-C4-C5-C6 -65°; C4-C5-C6-O7 -15°; C5-C6-C8-C9 150°; C6-C8-C9-N10 38°; hydrogen bond N10-H···O7 2.00 Å	1.59
4	C1-C2-C4-C5 -175°; C2-C4-C5-C6 -178°; C4-C5-C6-O7 -3°; C5-C6-C8-C9 144°; C6-C8-C9-N10 40°; hydrogen bond N10-H···O7 2.01 Å	8.77

## CC#C/C=C/Cc1ccco1

conformer	shape	energy above the lowest (kJ/mol)
1	C4-C5-C6-C7 5°; C5-C6-C7-C8 -102°	0.00
2	C4-C5-C6-C7 120°; C5-C6-C7-C8 112°	0.31
3	C4-C5-C6-C7 122°; C5-C6-C7-C8 -111°	0.99
4	C4-C5-C6-C7 122°; C5-C6-C7-C8 -107°	1.08